Conformers of CC(=O)[C@@]1(C)C[C@H](C#N)[C@@H](Cl)N[C@H]1Br, computed (isolated molecules, atoms numbered as in the SMILES, hydrogens last, machine-learned potential, ±0.1 kcal/mol)

conformer: shape | energy above the lowest (kcal/mol)
- 1: C1-C2-C4-C5 54° | 0.00
- 2: C1-C2-C4-C5 78°; C2 on C4 axial; C5 on C4 equatorial; C8 on C7 equatorial; Cl11 on C10 equatorial; Br14 on C13 equatorial | 1.91
- 3: C1-C2-C4-C5 -108° | 2.40
- 4: C1-C2-C4-C5 38°; C2 on C4 axial; C5 on C4 equatorial; C8 on C7 equatorial; Cl11 on C10 equatorial; Br14 on C13 equatorial | 3.23